**Reaction enthalpies from bond strengths, calculated (gas phase, 298.15 K, bond dissociation enthalpies in kJ/mol, ±2 kJ/mol)**

CN(C)c1coc(F)n1 + O -> Oc1coc(F)n1 + CNC: ΔH 46.8 kJ/mol
  broken: C-N in CN(C)c1coc(F)n1 438.7, O-H in O 496.4
  formed: C-O in Oc1coc(F)n1 495.7, N-H in CNC 392.6

C=Cc1cocc1Cc1ccccc1 + N -> C=Cc1cocc1N + Cc1ccccc1: ΔH 35.9 kJ/mol
  broken: C-C in C=Cc1cocc1Cc1ccccc1 408.4, N-H in N 448.6
  formed: C-N in C=Cc1cocc1N 446.4, C-H in Cc1ccccc1 374.7